Vibrations (calculated, gas phase, harmonic):

COc1c(/C=N\O)c(NO)c(S)c(O[C@@H]2C[N@@]2P(C)C)c1C(=O)O, C13H18N3O6PS

Frequencies (harmonic, cm-1): 26, 28, 40, 60, 62, 73, 90, 98, 105, 130, 135, 158, 167, 180, 187, 204, 215, 217, 223, 238, 244, 253, 254, 275, 284, 296, 314, 320, 339, 360, 375, 391, 409, 429, 444, 480, 484, 487, 517, 547, 590, 640, 666, 670, 687, 697, 719, 725, 760, 781, 797, 822, 828, 840, 866, 872, 882, 898, 914, 922, 929, 956, 959, 963, 993, 1040, 1078, 1090, 1121, 1133, 1151, 1161, 1179, 1185, 1221, 1230, 1274, 1289, 1316, 1325, 1330, 1331, 1358, 1371, 1391, 1404, 1431, 1434, 1460, 1461, 1470, 1475, 1480, 1495, 1501, 1507, 1524, 1528, 1619, 1621, 1696, 1808, 2695, 3022, 3024, 3046, 3112, 3113, 3116, 3118, 3128, 3137, 3164, 3176, 3200, 3220, 3280, 3515, 3774, 3833
Zero-point energy: 8.597 eV
Entropy at 298.15 K (vibrations below 60 cm^-1 counted as 60): 710.5 J/(mol K)
Rotational constants (GHz): 0.263, 0.183, 0.154

COCC(=O)NCN(C)C, C6H14N2O2

Frequencies (harmonic, cm-1): 38, 60, 75, 94, 114, 167, 229, 248, 257, 266, 284, 355, 405, 444, 470, 536, 595, 645, 694, 849, 875, 1018, 1038, 1059, 1067, 1073, 1080, 1123, 1162, 1189, 1191, 1232, 1245, 1260, 1285, 1325, 1382, 1394, 1410, 1443, 1466, 1479, 1485, 1488, 1500, 1500, 1501, 1512, 1520, 1527, 1567, 1752, 2954, 2969, 3006, 3013, 3054, 3068, 3070, 3073, 3082, 3119, 3138, 3142, 3147, 3631
Zero-point energy: 5.730 eV
Entropy at 298.15 K (vibrations below 60 cm^-1 counted as 60): 453.6 J/(mol K)
Rotational constants (GHz): 2.180, 0.707, 0.606